## Bond dissociation enthalpy by substituent, computed (isolated molecules, 298.15 K, machine-learned potential, ±2 kJ/mol)

substituent: molecule, product, bond dissociation enthalpy (kJ/mol)
- ethynyl: C#CC(C)CCNC(C)=O, C#C[CH]CCNC(C)=O + [CH3], 329
- methylthio: CSC(C)CCNC(C)=O, CS[CH]CCNC(C)=O + [CH3], 343
- cyano: CC(=O)NCCC(C)C#N, CC(=O)NCC[CH]C#N + [CH3], 344
- isopropyl: CC(=O)NCCC(C)C(C)C, CC(=O)NCC[CH]C(C)C + [CH3], 364
- aminomethyl: CC(=O)NCCC(C)CN, CC(=O)NCC[CH]CN + [CH3], 368
- benzyl: CC(=O)NCCC(C)Cc1ccccc1, CC(=O)NCC[CH]Cc1ccccc1 + [CH3], 370
- methylsulfonyl: CC(=O)NCCC(C)S(C)(=O)=O, CC(=O)NCC[CH]S(C)(=O)=O + [CH3], 374
- trifluoromethyl: CC(=O)NCCC(C)C(F)(F)F, CC(=O)NCC[CH]C(F)(F)F + [CH3], 379